Relaxed molecules: computed positions (Å); atoms in the order of the SMILES, hydrogens last

## CC[C@@H]1CC[C@@H]1COC

Bonds of each atom but hydrogen, with their lengths:
C1: C2 1.523, H10 1.089, H11 1.090, H12 1.090
C2: C1 1.523, C3 1.515, H13 1.095, H14 1.093
C3: C2 1.515, C4 1.543, C6 1.559, H15 1.094
C4: C3 1.543, C5 1.544, H16 1.088, H17 1.090
C5: C4 1.544, C6 1.549, H18 1.090, H19 1.088
C6: C3 1.559, C5 1.549, C7 1.508, H20 1.089
C7: C6 1.508, O8 1.411, H21 1.099, H22 1.099
O8: C7 1.411, C9 1.408
C9: O8 1.408, H23 1.087, H24 1.095, H25 1.094

Angles: C1–C2–C3 113°, C2–C3–C4 119°, C2–C3–C6 122°, C4–C3–C6 89°, C3–C4–C5 88°, C4–C5–C6 89°, C3–C6–C5 88°, C3–C6–C7 116°, C5–C6–C7 111°, C6–C7–O8 110°, C7–O8–C9 111°

atom x y z
C1 0.971 0.119 2.357
C2 -0.314 0.503 1.636
C3 -0.065 1.309 0.378
C4 -1.268 1.857 -0.418
C5 -0.464 1.619 -1.715
C6 0.447 0.640 -0.934
C7 0.006 -0.785 -1.154
O8 0.785 -1.657 -0.365
C9 0.396 -2.998 -0.547
H10 1.598 -0.493 1.711
H11 1.533 1.009 2.640
H12 0.763 -0.448 3.264
H13 -0.949 1.098 2.300
H14 -0.884 -0.396 1.389
H15 0.608 2.139 0.612
H16 -1.595 2.872 -0.200
H17 -2.126 1.189 -0.348
H18 -0.999 1.214 -2.574
H19 0.076 2.511 -2.025
H20 1.517 0.711 -1.121
H21 0.123 -1.041 -2.216
H22 -1.058 -0.907 -0.908
H23 1.038 -3.612 0.079
H24 -0.647 -3.150 -0.251
H25 0.510 -3.304 -1.591

## CC(=O)C[C@@H]1C(=O)N[C@H]1c1ccc(F)cc1

Bonds of each atom but hydrogen, with their lengths:
C1: C2 1.505, H17 1.091, H18 1.086, H19 1.090
C2: C1 1.505, O3 1.212, C4 1.513
O3: C2 1.212
C4: C2 1.513, C5 1.511, H20 1.096, H21 1.092
C5: C4 1.511, C6 1.537, C9 1.561, H22 1.088
C6: C5 1.537, O7 1.203, N8 1.367
O7: C6 1.203
N8: C6 1.367, C9 1.466, H23 1.007
C9: C5 1.561, N8 1.466, C10 1.502, H24 1.091
C10: C9 1.502, C11 1.393, C16 1.395
C11: C10 1.393, C12 1.392, H25 1.082
C12: C11 1.392, C13 1.381, H26 1.079
C13: C12 1.381, F14 1.343, C15 1.384
F14: C13 1.343
C15: C13 1.384, C16 1.389, H27 1.078
C16: C10 1.395, C15 1.389, H28 1.080

Double bonds: C2=O3, C6=O7
Aromatic bonds: C10:C11, C10:C16, C11:C12, C12:C13, C13:C15, C15:C16

Angles: C1–C2–O3 122°, C1–C2–C4 117°, O3–C2–C4 121°, C2–C4–C5 113°, C4–C5–C6 113°, C4–C5–C9 117°, C6–C5–C9 86°, C5–C6–O7 136°, C5–C6–N8 91°, O7–C6–N8 133°, C6–N8–C9 96°, C5–C9–N8 87°, C5–C9–C10 117°, N8–C9–C10 116°, C9–C10–C11 121°, C9–C10–C16 120°, C11–C10–C16 119°, C10–C11–C12 121°, C11–C12–C13 118°, C12–C13–F14 119°, C12–C13–C15 122°, F14–C13–C15 119°, C13–C15–C16 118°, C10–C16–C15 121°

atom x y z
C1 -2.336 2.399 2.456
C2 -1.565 1.471 1.557
O3 -1.619 1.552 0.349
C4 -0.702 0.432 2.238
C5 -0.111 -0.579 1.283
C6 0.980 -1.452 1.924
O7 1.029 -2.230 2.840
N8 1.923 -0.961 1.065
C9 1.015 -0.081 0.324
C10 0.855 -0.392 -1.137
C11 1.150 -1.656 -1.644
C12 0.961 -1.946 -2.992
C13 0.474 -0.951 -3.817
F14 0.291 -1.220 -5.120
C15 0.170 0.315 -3.349
C16 0.366 0.588 -2.001
H17 -3.102 1.833 2.989
H18 -2.807 3.179 1.866
H19 -1.679 2.837 3.207
H20 0.095 0.964 2.770
H21 -1.284 -0.072 3.013
H22 -0.881 -1.146 0.764
H23 2.910 -1.142 0.980
H24 1.240 0.978 0.462
H25 1.531 -2.424 -0.984
H26 1.187 -2.919 -3.400
H27 -0.211 1.061 -4.028
H28 0.116 1.564 -1.611

## C#CC[C@@H](O)[C@H](O)Cc1cccs1

Bonds of each atom but hydrogen, with their lengths:
C1: C2 1.205, H14 1.062
C2: C1 1.205, C3 1.460
C3: C2 1.460, C4 1.533, H15 1.091, H16 1.090
C4: C3 1.533, O5 1.412, C6 1.523, H17 1.091
O5: C4 1.412, H18 0.963
C6: C4 1.523, O7 1.422, C8 1.529, H19 1.094
O7: C6 1.422, H20 0.962
C8: C6 1.529, C9 1.496, H21 1.090, H22 1.092
C9: C8 1.496, C10 1.367, S13 1.725
C10: C9 1.367, C11 1.423, H23 1.081
C11: C10 1.423, C12 1.364, H24 1.078
C12: C11 1.364, S13 1.713, H25 1.076
S13: C9 1.725, C12 1.713

Triple bond: C1#C2
Aromatic bonds: C9:C10, C9:S13, C10:C11, C11:C12, C12:S13

Angles: C1–C2–C3 178°, C2–C3–C4 112°, C3–C4–O5 110°, C3–C4–C6 112°, O5–C4–C6 110°, C4–C6–O7 105°, C4–C6–C8 111°, O7–C6–C8 112°, C6–C8–C9 113°, C8–C9–C10 128°, C8–C9–S13 121°, C10–C9–S13 110°, C9–C10–C11 113°, C10–C11–C12 112°, C11–C12–S13 111°, C9–S13–C12 93°

atom x y z
C1 2.694 -1.231 2.784
C2 2.647 -0.196 2.168
C3 2.540 1.057 1.427
C4 1.086 1.427 1.110
O5 1.027 2.725 0.557
C6 0.437 0.422 0.168
O7 1.123 0.578 -1.068
C8 -1.062 0.684 0.023
C9 -1.726 -0.270 -0.919
C10 -2.316 -1.469 -0.631
C11 -2.796 -2.152 -1.783
C12 -2.557 -1.461 -2.935
S13 -1.762 0.023 -2.619
H14 2.756 -2.141 3.328
H15 3.095 0.984 0.491
H16 2.972 1.870 2.010
H17 0.518 1.457 2.041
H18 1.293 2.635 -0.364
H19 0.591 -0.588 0.559
H20 0.688 0.039 -1.735
H21 -1.204 1.716 -0.298
H22 -1.525 0.577 1.006
H23 -2.408 -1.846 0.378
H24 -3.296 -3.107 -1.757
H25 -2.814 -1.734 -3.944

## C#CCC(=C)/C=C\[S@@](C)=O

Bonds of each atom but hydrogen, with their lengths:
C1: C2 1.206, H11 1.062
C2: C1 1.206, C3 1.463
C3: C2 1.463, C4 1.512, H12 1.090, H13 1.090
C4: C3 1.512, C5 1.342, C6 1.462
C5: C4 1.342, H14 1.079, H15 1.081
C6: C4 1.462, C7 1.341, H16 1.085
C7: C6 1.341, S8 1.780, H17 1.086
S8: C7 1.780, C9 1.796, O10 1.484
C9: S8 1.796, H18 1.088, H19 1.087, H20 1.088
O10: S8 1.484

Double bonds: C4=C5, C6=C7, S8=O10
Triple bond: C1#C2

Angles: C1–C2–C3 179°, C2–C3–C4 113°, C3–C4–C5 120°, C3–C4–C6 122°, C5–C4–C6 118°, C4–C6–C7 131°, C6–C7–S8 129°, C7–S8–C9 95°, C7–S8–O10 105°, C9–S8–O10 106°

atom x y z
C1 1.999 1.784 0.114
C2 0.890 1.585 0.543
C3 -0.445 1.351 1.094
C4 -0.621 -0.059 1.610
C5 -0.760 -0.271 2.928
C6 -0.645 -1.215 0.716
C7 -0.624 -1.303 -0.622
S8 -0.679 -0.001 -1.835
C9 0.897 -0.414 -2.591
O10 -1.722 -0.425 -2.801
H11 2.974 1.970 -0.263
H12 -1.188 1.573 0.328
H13 -0.611 2.043 1.919
H14 -0.749 0.547 3.632
H15 -0.888 -1.270 3.321
H16 -0.698 -2.163 1.241
H17 -0.691 -2.276 -1.100
H18 1.016 0.250 -3.444
H19 1.693 -0.259 -1.867
H20 0.852 -1.449 -2.924